## Calculated conformers (isolated molecules, atoms numbered as in the SMILES, hydrogens last, ±0.004 eV)

### N#Cn1ncc2c1[C@H](B(O)O)[C@H]1CCC[C@H]21

conformer	shape	relative energy (eV)
1	C7-C8-B9-O10 151°; C8-B9-O10-H19 178°; C8-B9-O11-H20 178°	0.000
2	C7-C8-B9-O10 -30°; C8-B9-O10-H19 5°; C8-B9-O11-H20 -5°	0.051

### N#Cn1ncc2c1[C@H](B(O)O)[C@@H]1CCC[C@H]21

conformer	shape	relative energy (eV)
1	C7-C8-B9-O10 -22°; C8-B9-O10-H19 2°; C8-B9-O11-H20 180°	0.000
2	C7-C8-B9-O10 -13°; C8-B9-O10-H19 177°; C8-B9-O11-H20 179°	0.071

### CC(=O)NN1C[C@H](C#N)CC1=O

conformer	shape	relative energy (eV)
1	C1-C2-N4-N5 -166°; C2-N4-N5-C6 -82°	0.000
2	C1-C2-N4-N5 166°; C2-N4-N5-C6 83°	0.002
3	C1-C2-N4-N5 -167°; C2-N4-N5-C6 -79°	0.029
4	C1-C2-N4-N5 -167°; C2-N4-N5-C6 -82°	0.030
5	C1-C2-N4-N5 166°; C2-N4-N5-C6 74°	0.092

### CC(=O)O/C=C/OCC=O

conformer	shape	relative energy (eV)
1	C1-C2-O4-C5 -179°; C2-O4-C5-C6 -176°; C5-C6-O7-C8 1°; C6-O7-C8-C9 -180°; O7-C8-C9-O10 -177°	0.000
2	C1-C2-O4-C5 -179°; C2-O4-C5-C6 176°; C5-C6-O7-C8 -2°; C6-O7-C8-C9 -72°; O7-C8-C9-O10 168°	0.018
3	C1-C2-O4-C5 180°; C2-O4-C5-C6 173°; C5-C6-O7-C8 1°; C6-O7-C8-C9 -77°; O7-C8-C9-O10 -2°	0.068
4	C1-C2-O4-C5 179°; C2-O4-C5-C6 -180°; C5-C6-O7-C8 -146°; C6-O7-C8-C9 76°; O7-C8-C9-O10 -169°	0.091
5	C1-C2-O4-C5 -179°; C2-O4-C5-C6 -178°; C5-C6-O7-C8 -140°; C6-O7-C8-C9 -71°; O7-C8-C9-O10 4°	0.105

### CC(=O)O/C=C\OCC=O

conformer	shape	relative energy (eV)
1	C1-C2-O4-C5 179°; C2-O4-C5-C6 172°; C5-C6-O7-C8 14°; C6-O7-C8-C9 -78°; O7-C8-C9-O10 176°	0.000
2	C1-C2-O4-C5 -179°; C2-O4-C5-C6 -179°; C5-C6-O7-C8 176°; C6-O7-C8-C9 178°; O7-C8-C9-O10 179°	0.058
3	C1-C2-O4-C5 179°; C2-O4-C5-C6 178°; C5-C6-O7-C8 164°; C6-O7-C8-C9 -74°; O7-C8-C9-O10 169°	0.060
4	C1-C2-O4-C5 179°; C2-O4-C5-C6 -180°; C5-C6-O7-C8 -10°; C6-O7-C8-C9 -175°; O7-C8-C9-O10 179°	0.064
5	C1-C2-O4-C5 179°; C2-O4-C5-C6 179°; C5-C6-O7-C8 -171°; C6-O7-C8-C9 -71°; O7-C8-C9-O10 6°	0.081

### O=Cc1cc[nH]c1Oc1cccc(OC(F)(F)F)c1

conformer	shape	relative energy (eV)
1	O1-C2-C3-C4 0°; N6-C7-O8-C9 92°; C7-O8-C9-C10 -1°; C12-C13-O14-C15 180°; C13-O14-C15-F16 180°	0.000
2	O1-C2-C3-C4 -179°; N6-C7-O8-C9 -121°; C7-O8-C9-C10 -160°; C12-C13-O14-C15 178°; C13-O14-C15-F16 -179°	0.003
3	O1-C2-C3-C4 -179°; N6-C7-O8-C9 -120°; C7-O8-C9-C10 -159°; C12-C13-O14-C15 3°; C13-O14-C15-F16 -62°	0.013
4	O1-C2-C3-C4 -179°; N6-C7-O8-C9 -123°; C7-O8-C9-C10 24°; C12-C13-O14-C15 170°; C13-O14-C15-F16 -56°	0.020
5	O1-C2-C3-C4 -180°; N6-C7-O8-C9 -120°; C7-O8-C9-C10 25°; C12-C13-O14-C15 -5°; C13-O14-C15-F16 -58°	0.020